Electron affinities of radicals (computed, isolated molecules, 298.15 K, ±0.5 kcal/mol)

radical,anion,electron affinity (kcal/mol)
[CH2]C(=O)NCOCC1CO1,[CH2-]C(=O)NCOCC1CO1,41.8
[CH2]C(=O)NCOCCO,[CH2-]C(=O)NCOCCO,44.1
[CH2]C(=O)NCOCCN,[CH2-]C(=O)NCOCCN,45.2
[CH2]C(=O)NCOCCC#N,[CH2-]C(=O)NCOCCC#N,46.2
CC(=O)NCOC[CH]C#N,CC(=O)NCOC[CH-]C#N,50.9
CC(=O)[N]COCCN,CC(=O)[N-]COCCN,69.1
CC(=O)[N]COCC1CO1,CC(=O)[N-]COCC1CO1,70.5
CC(=O)[N]COCCO,CC(=O)[N-]COCCO,73.9
CC(=O)[N]COCCC#N,CC(=O)[N-]COCCC#N,76.5